Conformers, computed (isolated molecules, atoms numbered as in the SMILES, hydrogens last, ±0.004 eV):

**CC(C)[C@@H](O)/C=C/C(=O)c1ccc(C#N)cc1**

conformer: shape | energy above the lowest (eV)
1: C1-C2-C4-O5 -62°; C2-C4-O5-H26 -65°; C2-C4-C6-C7 -123°; C6-C7-C8-O9 11°; C7-C8-C10-C11 18° | 0.000
2: C1-C2-C4-O5 -64°; C2-C4-O5-H26 -56°; C2-C4-C6-C7 -121°; C6-C7-C8-O9 -8°; C7-C8-C10-C11 -18° | 0.010
3: C1-C2-C4-O5 174°; C2-C4-O5-H26 -171°; C2-C4-C6-C7 -109°; C6-C7-C8-O9 15°; C7-C8-C10-C11 18° | 0.011
4: C1-C2-C4-O5 -63°; C2-C4-O5-H26 60°; C2-C4-C6-C7 -133°; C6-C7-C8-O9 -14°; C7-C8-C10-C11 163° | 0.016
5: C1-C2-C4-O5 -180°; C2-C4-O5-H26 -62°; C2-C4-C6-C7 -118°; C6-C7-C8-O9 8°; C7-C8-C10-C11 16° | 0.025

**CC(C)[C@@H](O)/C=C\C(=O)c1ccc(C#N)cc1**

1: C1-C2-C4-O5 56°; C2-C4-O5-H26 -169°; C2-C4-C6-C7 160°; C6-C7-C8-O9 29°; C7-C8-C10-C11 -164°; hydrogen bond O5-H···O9 2.05 Å | 0.000
2: C1-C2-C4-O5 70°; C2-C4-O5-H26 -167°; C2-C4-C6-C7 165°; C6-C7-C8-O9 23°; C7-C8-C10-C11 19°; hydrogen bond O5-H···O9 1.96 Å | 0.028
3: C1-C2-C4-O5 -62°; C2-C4-O5-H26 76°; C2-C4-C6-C7 -112°; C6-C7-C8-O9 26°; C7-C8-C10-C11 -159°; hydrogen bond O5-H···O9 1.81 Å | 0.060
4: C1-C2-C4-O5 56°; C2-C4-O5-H26 63°; C2-C4-C6-C7 -93°; C6-C7-C8-O9 17°; C7-C8-C10-C11 23°; hydrogen bond O5-H···O9 1.84 Å | 0.069